**Enthalpies of isomers, calculated (isolated molecules, 298.15 K)**

**C8H17N3 (±0.02 eV)**

isomer: ΔH relative to the lowest isomer listed (eV)
C=C[C@H]1CCCCN[C@@H]1NN: 1.115
CN(C)[C@H]1NCN[C@H]2CC[C@@H]12: 0.871
C1C[C@H]2CNCNC[C@@H]2CN1: 0.000

**C9H16O4Si (±0.03 eV)**

COC(=O)C(=O)CCC(=O)[Si](C)(C)C: 0.911
COC(=O)/C=C/C(=O)OC[Si](C)(C)C: 0.678
COC(=O)COC(=O)/C=C/[Si](C)(C)C: 0.612
CC(=O)OC(=O)CCC(=O)[Si](C)(C)C: 0.148
C[Si](C)(C)C(=O)CCC(=O)CC(=O)O: 0.144
C=C[C@H](OC(=O)C[Si](C)(C)C)C(=O)O: 0.000

**C11H18N4 (±0.011 eV)**

C[C@H](c1nn[nH]n1)C1[C@@H]2CCCCC[C@@H]12: 0.509
C[C@H](c1nn[nH]n1)C1[C@H]2CCCCC[C@H]12: 0.508
C[C@H](c1nn[nH]n1)[C@H]1[C@H]2CCCCC[C@H]21: 0.089
C[C@H](c1nn[nH]n1)[C@@H]1[C@H]2CCCCC[C@H]21: 0.000

**C8H10FNO3S (±0.03 eV)**

COCNS(=O)(=O)c1cccc(F)c1: 0.512
COc1cccc(S(=O)(=O)NCF)c1: 0.348
O=S(=O)(NCCO)c1cccc(F)c1: 0.173
O=S(=O)(NCF)c1cccc(CO)c1: 0.103
NS(=O)(=O)[C@H](F)c1ccccc1CO: 0.000

**C7H14O5 (±0.02 eV)**

COCC[C@](O)(OC)C(=O)OC: 1.215
COCC[C@H](O)[C@H](O)C(=O)OC: 0.926
COC(=O)[C@H](O)[C@@H](O)CCCO: 0.514
O=C(O)C[C@H](O)[C@H](O)CCCO: 0.000

**C12H12N8 (±0.04 eV)**

c1ccc(CNc2nn[nH]c2Nc2ccnnn2)cc1: 1.365
C(=N\c1c[nH]c2ccc3c(c12)NCNC3)/n1cnnn1: 0.493
Cc1ncnc(NN)c1/N=C/c1ncc2c[nH]cc2n1: 0.000

**C15H20OS (±0.012 eV)**

C[C@]1(/C=C\c2ccc(S)cc2)CCCOCC1: 0.207
C[C@]1(/C=C/c2ccc(S)cc2)CCCOCC1: 0.000

**C16H22O (±0.012 eV)**

CC(C)(C)[C@H]1C[C@H](c2ccccc2)CCC1=O: 0.076
CC(C)(C)[C@H]1C[C@@H](c2ccccc2)CCC1=O: 0.000